Calculated isomers (gas phase, 298.15 K)

**C3H4BrNO3S (±1.7 kJ/mol)**

isomer: ΔH relative to the lowest isomer listed (kJ/mol)
O=C(CBr)SC[N+](=O)[O-]: 0.0
O=[N+]([O-])CC(=S)OCBr: 58.8

**C7H7NO (±1.7 kJ/mol)**

CC#CC=C=CC(N)=O: 67.4
CC(=O)C=C=CCC#N: 0.0
C#CC=C=CNC(C)=O: 105.8
CC(=O)CC=C=CC#N: 7.8

**C12H19N5OS3 (±1.3 kJ/mol)**

C#C[C@@H]([C@H](O)N(Cc1nnns1)C(C)C)N1CSC[C@@H]1S: 6.7
C#C[C@@H]([C@H](O)N(Cc1nnns1)C(C)C)N1CSC[C@H]1S: 9.8
C#C[C@@H]([C@@H](O)N(Cc1nnns1)C(C)C)N1CSC[C@@H]1S: 0.8
C#C[C@@H]([C@@H](O)N(Cc1nnns1)C(C)C)N1CSC[C@H]1S: 0.0

**C3H9BN2O4S2 (±2 kJ/mol)**

NS(=O)(=O)[C@@H]1N[C@H](B(O)O)CS1: 0.0
CS[C@@]1(S(N)(=O)=O)N[C@H]1B(O)O: 78.7

**C13H12O (±1 kJ/mol)**

c1ccc([C@@H]2C[C@@H]2c2ccco2)cc1: 0.0
c1ccc([C@@H]2C[C@H]2c2ccco2)cc1: 0.4

**C12H11NO4S (±3 kJ/mol)**

CC(=O)Oc1ccc2ccc(S(C)(=O)=O)cc2n1: 0.0
C=C/C=C(\C(=O)c1ccc([N+](=O)[O-])cc1)[S@@](C)=O: 459.8
C=C[C@@H](S/C=C\C(=O)O)c1ccc([N+](=O)[O-])cc1: 332.9